**Conformers (computed, isolated molecules, atoms numbered as in the SMILES, hydrogens last, ±0.1 kcal/mol)**

CC(=O)[C@H]1OCCC[C@@H]1[Si](C)(C)C:

conformer: shape, energy above the lowest (kcal/mol)
1: C1-C2-C4-O5 -35°; C8-C9-Si10-C11 -80°; C2 on C4 equatorial; Si10 on C9 equatorial, 0.00
2: C1-C2-C4-O5 73°; C8-C9-Si10-C11 178°; C2 on C4 equatorial; Si10 on C9 equatorial, 2.62
3: C1-C2-C4-O5 40°; C8-C9-Si10-C11 -74°; C2 on C4 axial; Si10 on C9 axial, 2.78
4: C1-C2-C4-O5 175°; C8-C9-Si10-C11 158°; C2 on C4 axial; Si10 on C9 axial, 4.29

CC(=O)[C@H]1OCN[C@H](C=O)[C@H]1/C=N/O:

1: C1-C2-C4-O5 27°; N7-C8-C9-O10 -139°; C8-C11-C12-N13 6°; C12-N13-O14-H26 179°; C2 on C4 equatorial; C9 on C8 axial; C12 on C11 axial, 0.00
2: C1-C2-C4-O5 56°; N7-C8-C9-O10 -16°; C8-C11-C12-N13 -129°; C12-N13-O14-H26 -179°; C2 on C4 axial; C9 on C8 equatorial; C12 on C11 equatorial, 3.22
3: C1-C2-C4-O5 179°; N7-C8-C9-O10 -140°; C8-C11-C12-N13 -113°; C12-N13-O14-H26 179°; C2 on C4 equatorial; C9 on C8 axial; C12 on C11 axial, 3.81

CC(=O)[C@H]1OCN[C@H](C=O)[C@@H]1/C=N/O:

1: C1-C2-C4-O5 42°; N7-C8-C9-O10 -169°; C8-C11-C12-N13 -3°; C12-N13-O14-H26 -177°; C2 on C4 axial; C9 on C8 equatorial; C12 on C11 axial, 0.00
2: C1-C2-C4-O5 43°; N7-C8-C9-O10 -11°; C8-C11-C12-N13 118°; C12-N13-O14-H26 179°; C2 on C4 axial; C9 on C8 equatorial; C12 on C11 axial, 1.16
3: C1-C2-C4-O5 41°; N7-C8-C9-O10 10°; C8-C11-C12-N13 -4°; C12-N13-O14-H26 -179°; C2 on C4 axial; C9 on C8 equatorial; C12 on C11 axial, 1.52
4: C1-C2-C4-O5 41°; N7-C8-C9-O10 18°; C8-C11-C12-N13 120°; C12-N13-O14-H26 180°; C2 on C4 axial; C9 on C8 equatorial; C12 on C11 axial, 3.19
5: C1-C2-C4-O5 -21°; N7-C8-C9-O10 19°; C8-C11-C12-N13 12°; C12-N13-O14-H26 179°; C2 on C4 equatorial; C9 on C8 axial; C12 on C11 equatorial, 4.58

CC(=O)[C@H]1OCN[C@@H](C=O)[C@H]1/C=N\O:

1: C1-C2-C4-O5 2°; N7-C8-C9-O10 165°; C8-C11-C12-N13 9°; C12-N13-O14-H26 -174°; C2 on C4 equatorial; C9 on C8 equatorial; C12 on C11 axial; hydrogen bond N7-H···O14 2.05 Å, 0.00
2: C1-C2-C4-O5 -5°; N7-C8-C9-O10 -18°; C8-C11-C12-N13 -99°; C12-N13-O14-H26 -177°; C2 on C4 equatorial; C9 on C8 equatorial; C12 on C11 axial, 0.96
3: C1-C2-C4-O5 3°; N7-C8-C9-O10 -121°; C8-C11-C12-N13 -91°; C12-N13-O14-H26 -178°; C2 on C4 equatorial; C9 on C8 equatorial; C12 on C11 axial, 2.61
4: C1-C2-C4-O5 168°; N7-C8-C9-O10 141°; C8-C11-C12-N13 -156°; C12-N13-O14-H26 178°; C2 on C4 axial; C9 on C8 axial; C12 on C11 equatorial, 2.66
5: C1-C2-C4-O5 43°; N7-C8-C9-O10 0°; C8-C11-C12-N13 -75°; C12-N13-O14-H26 -178°; C2 on C4 axial; C9 on C8 axial; C12 on C11 equatorial, 2.71

CC(=O)[C@H]1S[C@H](S(C)(=O)=O)OC[C@H]1S(N)(=O)=O:

1: C1-C2-C4-S5 79°; S5-C6-S7-C8 -74°; C12-C13-S14-N15 30°; C13-S14-N15-H29 -145°; C2 on C4 axial; S7 on C6 equatorial; S14 on C13 equatorial; hydrogen bond N15-H···O3 2.29 Å, 0.00
2: C1-C2-C4-S5 81°; S5-C6-S7-C8 -170°; C12-C13-S14-N15 38°; C13-S14-N15-H29 -80°; C2 on C4 axial; S7 on C6 equatorial; S14 on C13 equatorial; hydrogen bond N15-H···O3 2.13 Å, 1.34
3: C1-C2-C4-S5 102°; S5-C6-S7-C8 -75°; C12-C13-S14-N15 -163°; C13-S14-N15-H29 104°; C2 on C4 axial; S7 on C6 equatorial; S14 on C13 equatorial, 2.47
4: C1-C2-C4-S5 -52°; S5-C6-S7-C8 -73°; C12-C13-S14-N15 176°; C13-S14-N15-H29 136°; C2 on C4 axial; S7 on C6 equatorial; S14 on C13 equatorial; hydrogen bond N15-H···O3 2.25 Å, 3.51
5: C1-C2-C4-S5 163°; S5-C6-S7-C8 -180°; C12-C13-S14-N15 -174°; C13-S14-N15-H29 -107°; C2 on C4 equatorial; S7 on C6 axial; S14 on C13 axial, 4.27

CC(=O)[C@H]1S[C@H](S(C)(=O)=O)OC[C@@H]1S(N)(=O)=O:

1: C1-C2-C4-S5 78°; S5-C6-S7-C8 177°; C12-C13-S14-N15 -58°; C13-S14-N15-H29 -64°; C2 on C4 axial; S7 on C6 equatorial; S14 on C13 axial, 0.00
2: C1-C2-C4-S5 -47°; S5-C6-S7-C8 180°; C12-C13-S14-N15 -78°; C13-S14-N15-H29 -89°; C2 on C4 equatorial; S7 on C6 axial; S14 on C13 equatorial; hydrogen bond N15-H···O3 2.30 Å, 0.73
3: C1-C2-C4-S5 87°; S5-C6-S7-C8 -166°; C12-C13-S14-N15 -171°; C13-S14-N15-H29 -95°, 1.61
4: C1-C2-C4-S5 -50°; S5-C6-S7-C8 61°; C12-C13-S14-N15 -77°; C13-S14-N15-H29 -93°; C2 on C4 equatorial; S7 on C6 axial; S14 on C13 equatorial, 2.21
5: C1-C2-C4-S5 -49°; S5-C6-S7-C8 -177°; C12-C13-S14-N15 173°; C13-S14-N15-H29 -126°; C2 on C4 equatorial; S7 on C6 axial; S14 on C13 equatorial, 2.97